**Tautomeric equilibria, calculated (isolated molecules, 298.15 K, from a machine-learned potential, ±2 kJ/mol)**

tautomer A: tautomer B, ΔH (A to B) (kJ/mol), ΔG (A to B) (kJ/mol), B at equilibrium (%)
N#Cc1cccc2ccc(S)cc12: N#Cc1cccc2c1CC(=S)C=C2, 71.1, 70.7, <1
CC(C)(C)COC(=O)C(O)CO: CC(C)(C)COC(O)C(=O)CO, 67.0, 63.1, <1
CC(C)(C)COC(=O)C(O)CO: CC(C)(C)COC(O)C(O)C=O, 68.9, 67.8, <1
CC(C)(C)COC(=O)C(O)CO: CC(C)(C)COC(O)C(O)=CO, 99.4, 97.5, <1
CC(C)(C)COC(=O)C(O)CO: CC(C)(C)COC(O)=C(O)CO, 114.7, 111.6, <1
CC(=O)OCC(=O)N(C)CCO: CC(=O)OC=C(O)N(C)CCO, 110.9, 106.5, <1
CC(=O)OCC(=O)N(C)CCO: C=C(O)OCC(=O)N(C)CCO, 116.0, 115.4, <1
CC(=O)OCC(=O)N(C)CCO: C=C(O)OC=C(O)N(C)CCO, 220.6, 220.5, <1
CN(C)c1nccc(C(N)=O)n1: CN(C)c1nccc(C(=N)O)n1, 47.7, 49.8, <1
COC(=O)CC(=O)OCC(F)(F)F: COC(O)=CC(=O)OCC(F)(F)F, 37.4, 42.6, <1
COC(=O)CC(=O)OCC(F)(F)F: COC(=O)C=C(O)OCC(F)(F)F, 38.6, 42.8, <1
CCc1ccncc1OC(C)=O: C=C(O)Oc1cnccc1CC, 103.1, 104.6, <1
O=Cc1cccc(C(=O)Cc2ccccc2)c1: O=Cc1cccc(C(O)=Cc2ccccc2)c1, 29.9, 29.6, <1
CC(=O)Oc1nc(Cl)cs1: C=C(O)Oc1nc(Cl)cs1, 91.3, 95.0, <1